Reaction enthalpies from bond strengths, calculated (isolated molecules, 298.15 K, bond dissociation enthalpies in kcal/mol, machine-learned potential, ±0.5 kcal/mol)

O=C(CO)N=CCCl + C -> CO + CC(=O)N=CCCl
Broken: O-C in O=C(CO)N=CCCl 89.7, C-H in C 104.7
Formed: O-C in CO 91.8, C-H in CC(=O)N=CCCl 96.9
ΔH = 194.4 - 188.7 = 5.7 kcal/mol

O=C(O)C=NC(=O)CCO + OO -> O=C(O)C=NO + O=C(O)CCO
Broken: N-C in O=C(O)C=NC(=O)CCO 77.7, O-O in OO 50.1
Formed: N-O in O=C(O)C=NO 63.9, C-O in O=C(O)CCO 110.4
ΔH = 127.8 - 174.3 = -46.5 kcal/mol

O=C(O)CC(=O)N=Cc1ccc(F)cc1 + C -> CCC(=O)O + O=CN=Cc1ccc(F)cc1
Broken: C-C in O=C(O)CC(=O)N=Cc1ccc(F)cc1 61.5, C-H in C 104.7
Formed: C-C in CCC(=O)O 86.7, C-H in O=CN=Cc1ccc(F)cc1 71.0
ΔH = 166.2 - 157.7 = 8.5 kcal/mol